Deprotonation enthalpies, computed (gas phase, 298.15 K, ±2 kJ/mol)

CC(=O)NC1CCC(C#N)CC1

ion formed: atom; deprotonation enthalpy (kJ/mol)
- CC(=O)[N-]C1CCC(C#N)CC1: N; 1468
- CC(=O)NC1CC[C-](C#N)CC1: C; 1546
- [CH2-]C(=O)NC1CCC(C#N)CC1: C; 1550

C=CCNC=Cc1ccc(F)cc1

- C=CC[N-]C=Cc1ccc(F)cc1: N; 1479

CC1(CN)OCCO1

- CC1(C[NH-])OCCO1: N; 1645

C=CCC=CC(=O)Cc1ccccc1

- C=CCC=CC(=O)[CH-]c1ccccc1: C; 1450

O=C(O)C(=O)C(=O)OC(F)(F)F

- O=C([O-])C(=O)C(=O)OC(F)(F)F: O; 1324

Cc1ccc2nc(C(C)C)[nH]c2c1

- Cc1ccc2nc(C(C)C)[n-]c2c1: N; 1430

CC(C)(C)c1ccc(O)nn1

- CC(C)(C)c1ccc([O-])nn1: O; 1436

CSCc1cccc(B(O)O)c1

- CSCc1cccc(B([O-])O)c1: O; 1464